## Conformers (computed, gas phase, atoms numbered as in the SMILES, hydrogens last, ±0.4 kJ/mol)

### C=C[C@@H](OC/C=C/[S@](C)=O)c1ccc(N)cc1

conformer: shape, relative energy (kJ/mol)
1: C1-C2-C3-O4 -134°; C2-C3-O4-C5 -167°; C3-O4-C5-C6 -176°; O4-C5-C6-C7 3°; C6-C7-S8-C9 119°, 0.0
2: C1-C2-C3-O4 1°; C2-C3-O4-C5 -169°; C3-O4-C5-C6 -172°; O4-C5-C6-C7 5°; C6-C7-S8-C9 119°, 0.7
3: C1-C2-C3-O4 -7°; C2-C3-O4-C5 -86°; C3-O4-C5-C6 -84°; O4-C5-C6-C7 -5°; C6-C7-S8-C9 119°, 3.7
4: C1-C2-C3-O4 124°; C2-C3-O4-C5 -163°; C3-O4-C5-C6 -81°; O4-C5-C6-C7 134°; C6-C7-S8-C9 119°, 6.2
5: C1-C2-C3-O4 123°; C2-C3-O4-C5 -172°; C3-O4-C5-C6 175°; O4-C5-C6-C7 126°; C6-C7-S8-C9 117°, 9.5

### C=C[C@@H](OC/C=C\[S@@](C)=O)c1ccc(N)cc1

1: C1-C2-C3-O4 117°; C2-C3-O4-C5 -175°; C3-O4-C5-C6 160°; O4-C5-C6-C7 -54°; C6-C7-S8-C9 105°, 0.0
2: C1-C2-C3-O4 -14°; C2-C3-O4-C5 -77°; C3-O4-C5-C6 172°; O4-C5-C6-C7 -14°; C6-C7-S8-C9 90°, 0.0
3: C1-C2-C3-O4 123°; C2-C3-O4-C5 -67°; C3-O4-C5-C6 173°; O4-C5-C6-C7 -20°; C6-C7-S8-C9 93°, 0.1
4: C1-C2-C3-O4 117°; C2-C3-O4-C5 -174°; C3-O4-C5-C6 163°; O4-C5-C6-C7 -55°; C6-C7-S8-C9 105°, 0.1